## Computed bonds broken and formed (isolated molecules, 298.15 K, bond dissociation enthalpies in kJ/mol, machine-learned potential, ±1.9 kJ/mol)

C#CCNC[N+](=O)[O-] + [H][H] → O=[NH+][O-] + C#CCNC: ΔH -8.2 kJ/mol
  broken: N-C in C#CCNC[N+](=O)[O-] 243.5, H-H in [H][H] 435.4
  formed: N-H in O=[NH+][O-] 294.5, C-H in C#CCNC 392.6